**Computed tautomers (isolated molecules, 298.15 K, ±0.5 kcal/mol)**

tautomer A	tautomer B	ΔH (A to B) (kcal/mol)	ΔG (A to B) (kcal/mol)
OCC1=COCC1=S	OCc1cocc1S	-3.7	-4.1
O=C1COC=C1Cc1ccccc1	Oc1cocc1Cc1ccccc1	5.2	5.5